Bond dissociation enthalpy by substituent, computed (isolated molecules, 298.15 K, ±0.5 kcal/mol)

substituent	molecule	product	bond dissociation enthalpy (kcal/mol)
H	C=C=CCN(C)C	C=C=[C]CN(C)C + [H]	88.8
silyl	CN(C)CC=C=C[SiH3]	CN(C)C[C]=C=C[SiH3] + [H]	89.1
tert-butyl	CN(C)CC=C=CC(C)(C)C	CN(C)C[C]=C=CC(C)(C)C + [H]	89.3
isopropyl	CC(C)C=C=CCN(C)C	CC(C)C=C=[C]CN(C)C + [H]	89.8
2-hydroxyethyl	CN(C)CC=C=CCCO	CN(C)C[C]=C=CCCO + [H]	90.6

substituent	molecule	product	bond dissociation enthalpy (kcal/mol)
silyl	O=[N+]([O-])c1ccc([SiH2]OC[SiH3])cc1	[O][SiH2]c1ccc([N+](=O)[O-])cc1 + [CH2][SiH3]	89.8
methylthio	CSCO[SiH2]c1ccc([N+](=O)[O-])cc1	[CH2]SC + [O][SiH2]c1ccc([N+](=O)[O-])cc1	91.5
oxiranyl	O=[N+]([O-])c1ccc([SiH2]OCC2CO2)cc1	[O][SiH2]c1ccc([N+](=O)[O-])cc1 + [CH2]C1CO1	96.0
ethyl	CCCO[SiH2]c1ccc([N+](=O)[O-])cc1	[CH2]CC + [O][SiH2]c1ccc([N+](=O)[O-])cc1	97.9
2-oxopropyl	CC(=O)CCO[SiH2]c1ccc([N+](=O)[O-])cc1	[CH2]CC(C)=O + [O][SiH2]c1ccc([N+](=O)[O-])cc1	99.3

substituent	molecule	product	bond dissociation enthalpy (kcal/mol)
carboxy	CCCCC(=O)O	[CH2]CC + [CH2]C(=O)O	86.1
chloromethyl	CCCCCCl	[CH2]CC + [CH2]CCl	89.0
aminomethyl	CCCCCN	[CH2]CC + [CH2]CN	89.0
methylsulfinyl	CCCCS(C)=O	[CH2]CC + [CH2]S(C)=O	89.7
nitro	CCCC[N+](=O)[O-]	[CH2]CC + [CH2][N+](=O)[O-]	91.0